Tautomers, computed (isolated molecules, 298.15 K, ±1.4 kJ/mol):

| tautomer A | tautomer B | ΔH (A to B) (kJ/mol) | ΔG (A to B) (kJ/mol) |
| --- | --- | --- | --- |
| C=NOC(O)=C[SiH3] | C=NOC(=O)C[SiH3] | -76 | -75 |